# Calculated reaction enthalpies from bond strengths (gas phase, 298.15 K, bond dissociation enthalpies in kJ/mol, from a machine-learned potential, ±3 kJ/mol)

CC(=O)Nc1cccc(NC(=O)CC(=O)O)c1 + C (methane) -> CNC(C)=O (N-methylacetamide) + O=C(O)CC(=O)Nc1ccccc1; broken N-C in CC(=O)Nc1cccc(NC(=O)CC(=O)O)c1 462.2, C-H in C (methane) 438.0; formed N-C in CNC(C)=O (N-methylacetamide) 394.4, C-H in O=C(O)CC(=O)Nc1ccccc1 470.8; ΔH 900.2 - 865.2 = 35.0 kJ/mol